Calculated positions (Å) and forces (eV/Å, ±0.009), distorted molecules. Atoms in the order of the SMILES, hydrogens last

NC(=O)/C(CF)=N/O

Energy above the relaxed shape: 6.46 eV

atom x y z Fx Fy Fz
N1 0.90 -1.58 -1.01 10.03 -10.97 1.09
C2 -0.16 -0.89 -0.93 0.77 -0.59 -3.38
O3 -0.66 -0.66 -1.96 -5.55 0.88 -5.24
C4 -0.11 0.06 -0.01 3.35 3.38 10.16
C5 -0.89 1.35 -0.05 -7.88 -6.02 1.53
F6 -0.34 2.41 -0.41 3.49 4.76 -0.52
N7 0.79 -0.21 1.18 -5.72 2.90 -5.35
O8 0.41 0.92 1.98 5.02 -3.85 4.29
H9 1.28 -2.54 -1.69 -2.87 4.29 1.66
H10 1.44 -1.94 -0.15 -1.46 1.65 -0.97
H11 -1.58 1.37 1.07 2.24 0.43 -3.03
H12 -1.73 1.17 -0.87 1.45 -0.13 1.77
H13 1.08 0.43 2.74 -2.88 3.27 -2.02

Bond to hydrogen, length, relaxed length, force on H away from its neighbour:
N1–H9 1.24 1.01 -5.13
N1–H10 1.08 1.00 -2.06
C5–H11 1.32 1.09 -3.75
C5–H12 1.19 1.09 -2.23
O8–H13 1.13 0.96 -4.50

C#CC/C=C\[C@H]1C[C@@H]1CC#C

Energy above the relaxed shape: 0.34 eV

atom x y z Fx Fy Fz
C1 -4.64 -0.68 0.56 -0.03 0.01 0.00
C2 -3.46 -0.94 0.61 0.01 0.00 0.00
C3 -2.03 -1.23 0.69 0.02 -0.03 0.01
C4 -1.31 -0.28 1.61 -0.03 -0.02 -0.02
C5 -0.33 0.56 1.26 0.22 -0.07 0.03
C6 0.23 0.76 -0.09 -1.12 -0.37 -0.52
C7 0.78 2.12 -0.44 -0.76 0.87 -0.83
C8 1.66 0.97 -0.32 3.32 -0.27 4.87
C9 2.42 0.37 -1.42 -0.06 -0.29 -1.24
C10 2.71 -1.05 -1.24 -0.06 -0.02 0.09
C11 2.93 -2.23 -1.06 -0.01 0.09 -0.01
H12 -5.67 -0.45 0.52 0.01 0.00 0.00
H13 -1.91 -2.26 1.05 0.00 0.02 -0.01
H14 -1.60 -1.21 -0.31 0.00 0.00 0.00
H15 -1.63 -0.30 2.64 0.00 0.02 -0.01
H16 0.10 1.17 2.04 0.01 0.00 0.00
H17 -0.23 0.22 -0.90 -0.30 0.09 0.00
H18 0.63 2.47 -1.45 -0.29 0.13 0.00
H19 0.73 2.89 0.32 0.21 -0.06 0.01
H20 2.28 0.96 0.69 -1.26 0.01 -2.11
H21 1.79 0.49 -2.31 0.16 -0.15 -0.36
H22 3.35 0.90 -1.62 -0.06 0.06 0.09
H23 3.13 -3.26 -0.91 0.01 -0.02 0.00

Bond to hydrogen, length, relaxed length, force on H away from its neighbour:
C1–H12 1.06 1.06 -0.01
C3–H13 1.10 1.10 -0.02
C3–H14 1.09 1.09 0.00
C4–H15 1.08 1.08 -0.01
C5–H16 1.08 1.08 0.00
C6–H17 1.08 1.08 0.08
C7–H18 1.08 1.08 0.08
C7–H19 1.08 1.08 -0.05
C8–H20 1.19 1.08 -2.46
C9–H21 1.10 1.10 0.18
C9–H22 1.09 1.09 -0.04
C11–H23 1.06 1.06 0.02